Electron affinities of radicals, computed (gas phase, 298.15 K, ±2 kJ/mol):

| radical | anion | electron affinity (kJ/mol) |
| --- | --- | --- |
| O=C1[CH]CCCC1c1ccccc1 | O=C1[CH-]CCCC1c1ccccc1 | 175 |
| O=C1CCCC[C]1c1ccccc1 | O=C1CCCC[C-]1c1ccccc1 | 205 |
| O=C([CH]CO)c1cccc(S)c1 | O=C([CH-]CO)c1cccc(S)c1 | 244 |
| [O]CCC(=O)c1cccc(S)c1 | O=C(CC[O-])c1cccc(S)c1 | 254 |
| O=C(CCO)c1cccc([S])c1 | O=C(CCO)c1cccc([S-])c1 | 269 |